Calculated positions (Å), displacements from the relaxed shape (Å), forces (eV/Å, ±0.009) and work on the way back, half of force times distance (eV), distorted molecules. Atoms in the order of the SMILES, hydrogens last

CC(=O)CCOCOCCC(C)=O

atom x y z dx dy dz Fx Fy Fz work
C1 -4.11 -0.80 -1.16 0.00 0.00 0.00 0.02 -0.02 -0.01 0.00
C2 -2.88 -1.02 -0.32 0.00 0.00 0.00 -0.02 0.03 0.00 0.00
O3 -1.91 -1.62 -0.75 0.00 0.00 0.00 0.02 -0.02 -0.01 0.00
C4 -2.92 -0.47 1.09 0.00 0.00 0.00 0.02 -0.03 0.02 0.00
C5 -1.55 -0.03 1.55 0.00 0.00 0.00 0.00 -0.01 -0.01 0.00
O6 -1.20 1.10 0.76 0.00 0.00 0.00 -0.02 0.00 0.00 0.00
C7 0.11 1.54 0.99 0.00 0.00 0.00 0.03 -0.01 -0.02 0.00
O8 1.07 0.61 0.61 0.00 0.00 0.00 -0.01 0.06 0.03 0.00
C9 1.05 0.33 -0.79 0.00 0.00 0.00 0.07 -0.12 0.00 0.00
C10 2.32 -0.42 -1.11 0.00 0.00 0.00 -0.38 -0.71 0.14 0.00
C11 3.53 0.46 -0.84 0.00 0.00 0.00 -1.39 -15.57 7.60 0.00
C12 4.57 -0.07 0.11 0.00 0.00 0.00 0.20 -0.70 0.48 0.00
O13 3.62 1.42 -1.30 -0.01 -0.12 0.07 1.52 17.03 -8.26 1.32
H14 -5.00 -1.09 -0.61 0.00 0.00 0.00 -0.01 0.00 0.00 0.00
H15 -4.20 0.27 -1.37 0.00 0.00 0.00 -0.01 0.02 0.00 0.00
H16 -4.04 -1.36 -2.09 0.00 0.00 0.00 -0.01 0.00 0.01 0.00
H17 -3.63 0.35 1.16 0.00 0.00 0.00 -0.02 0.01 0.00 0.00
H18 -3.28 -1.28 1.74 0.00 0.00 0.00 0.00 0.02 -0.01 0.00
H19 -0.82 -0.83 1.41 0.00 0.00 0.00 0.00 0.01 0.00 0.00
H20 -1.57 0.25 2.61 0.00 0.00 0.00 0.00 0.00 0.01 0.00
H21 0.28 1.72 2.05 0.00 0.00 0.00 0.00 0.00 0.01 0.00
H22 0.20 2.46 0.41 0.00 0.00 0.00 -0.01 0.00 0.01 0.00
H23 0.17 -0.26 -1.05 0.00 0.00 0.00 -0.01 0.03 -0.01 0.00
H24 1.03 1.28 -1.35 0.00 0.00 0.00 -0.02 0.06 -0.02 0.00
H25 2.33 -0.69 -2.17 0.00 0.00 0.00 0.01 0.00 0.01 0.00
H26 2.37 -1.34 -0.52 0.00 0.00 0.00 -0.09 -0.04 -0.03 0.00
H27 4.10 -0.25 1.07 0.00 0.00 0.00 0.05 -0.02 0.04 0.00
H28 4.95 -1.03 -0.25 0.00 0.00 0.00 0.04 -0.01 0.06 0.00
H29 5.39 0.64 0.20 0.00 0.00 0.00 0.01 0.03 -0.02 0.00

Sum of the work: 1.32 eV. Energy above the relaxed shape: 1.17 eV

C=CCBc1ccc(C)cc1

atom x y z dx dy dz Fx Fy Fz work
C1 -1.16 3.64 -0.51 -0.01 -0.15 0.16 -3.12 4.88 0.90 0.28
C2 -1.44 2.97 -1.57 -0.05 0.05 0.08 0.32 -3.50 -2.00 0.18
C3 -0.30 1.96 -1.91 0.12 0.10 0.20 -6.60 -2.89 -5.30 1.07
B4 -1.08 0.44 -1.39 -0.10 -0.06 0.17 1.73 5.55 -3.92 0.59
C5 -0.40 -0.30 -0.43 -0.12 0.07 0.06 8.40 -7.08 6.16 0.57
C6 -0.68 -1.71 -0.09 0.20 -0.14 -0.01 -1.56 4.21 -0.21 0.45
C7 -0.21 -2.52 0.90 0.07 -0.13 0.03 3.08 3.98 -1.08 0.17
C8 0.96 -2.03 1.52 0.02 0.01 0.07 0.08 -4.63 2.52 -0.07
C9 1.71 -2.82 2.63 0.12 0.09 0.14 -3.58 -3.57 -3.50 0.62
C10 1.63 -0.98 1.15 0.08 -0.13 0.11 -2.97 4.84 -6.13 0.77
C11 1.08 -0.13 0.11 0.13 -0.10 0.02 -5.13 0.70 -0.94 0.38
H12 -1.87 4.49 -0.47 0.02 -0.03 -0.10 0.00 -0.28 1.28 0.06
H13 -0.27 3.85 -0.03 -0.07 0.05 0.12 1.87 -0.45 0.79 0.03
H14 -2.56 2.96 -2.03 -0.20 0.03 0.11 3.24 -0.08 0.80 0.28
H15 -0.48 1.98 -3.23 -0.07 0.15 -0.03 1.03 -0.57 3.54 0.13
H16 0.71 2.08 -1.72 0.13 -0.03 0.04 1.39 1.02 0.77 -0.09
H17 -1.96 0.10 -2.00 0.08 -0.03 -0.03 -1.87 -0.47 -0.69 0.06
H18 -1.65 -1.79 -0.41 0.18 0.07 0.10 -2.68 -1.87 -1.06 0.36
H19 -0.85 -3.26 1.12 -0.09 0.05 -0.05 -1.26 -3.09 1.37 0.05
H20 2.71 -3.07 2.30 0.07 0.01 0.05 0.22 0.33 0.41 -0.02
H21 1.55 -2.34 3.52 -0.01 0.09 0.06 0.24 0.59 2.08 -0.09
H22 1.06 -3.83 2.52 -0.03 0.04 -0.05 1.83 1.75 1.27 0.02
H23 2.45 -0.50 1.46 -0.05 0.06 -0.02 3.68 0.58 2.16 0.10
H24 1.32 0.83 -0.32 -0.13 -0.05 -0.12 1.69 0.05 0.79 0.16

Sum of the work: 6.05 eV. Energy above the relaxed shape: 6.42 eV

O=C[C@H](Cl)/C=C\CC(=O)O

atom x y z dx dy dz Fx Fy Fz work
O1 2.21 2.24 0.64 0.00 -0.01 -0.01 -3.23 9.15 4.90 0.07
C2 2.54 1.32 0.12 -0.04 0.08 0.01 3.91 -10.06 -5.00 0.51
C3 1.90 -0.06 0.29 0.01 0.03 -0.04 0.22 -0.78 1.64 0.04
Cl4 3.16 -1.37 0.55 0.00 -0.04 -0.03 0.12 0.64 -0.21 0.01
C5 1.13 -0.43 -0.89 0.07 0.01 -0.03 -8.03 1.51 4.55 0.34
C6 -0.32 -0.40 -0.89 -0.05 -0.06 0.02 5.23 0.59 -0.52 0.15
C7 -1.19 0.09 0.18 -0.03 -0.01 -0.03 1.73 -0.91 2.24 0.06
C8 -2.54 -0.44 0.10 0.02 0.02 0.02 -4.50 -2.37 -2.62 0.09
O9 -3.11 -1.00 -0.89 -0.11 0.05 -0.02 2.50 1.82 2.87 0.12
O10 -3.30 -0.24 1.21 -0.02 -0.05 0.03 2.67 0.85 0.17 0.05
H11 3.40 1.17 -0.58 -0.03 -0.05 0.01 0.12 0.79 -0.10 0.02
H12 1.37 -0.12 1.26 0.06 -0.09 0.02 -0.21 0.33 -0.71 0.03
H13 1.56 -0.71 -1.71 -0.04 0.04 0.03 2.71 -1.60 -4.67 0.16
H14 -0.74 -0.60 -1.85 0.03 -0.01 -0.01 -0.59 -0.32 -0.54 0.00
H15 -0.75 -0.20 1.21 0.03 -0.02 0.02 -0.79 0.48 -1.45 0.03
H16 -1.30 1.16 0.23 -0.04 -0.03 0.00 0.15 0.66 -0.15 0.01
H17 -4.12 -0.58 0.96 0.04 -0.03 -0.06 -2.00 -0.76 -0.40 0.02

Sum of the work: 1.71 eV. Energy above the relaxed shape: 1.69 eV

O=CC/C(O)=C\CF

atom x y z dx dy dz Fx Fy Fz work
O1 2.20 -1.56 -0.32 -0.17 0.04 0.04 23.63 -2.74 -23.76 2.54
C2 1.47 -1.49 0.36 -0.09 0.02 -0.17 -18.35 -3.75 24.37 1.28
C3 0.78 -0.35 0.67 0.13 -0.02 -0.08 -9.51 -2.24 3.78 0.75
C4 0.42 0.48 -0.30 0.02 -0.02 0.17 -8.65 5.28 -7.88 0.81
O5 1.23 0.88 -1.17 -0.26 0.06 0.05 10.60 -1.85 -2.89 1.51
C6 -0.85 0.93 -0.88 -0.04 -0.03 -0.06 0.50 -1.32 5.90 0.17
C7 -2.13 0.74 0.09 -0.09 0.04 0.12 11.30 -8.93 0.85 0.64
F8 -2.40 -0.61 -0.22 0.08 0.01 -0.04 -1.23 -0.30 0.76 0.07
H9 1.57 -2.47 1.38 0.09 -0.15 0.10 -1.23 1.89 -1.79 0.29
H10 -0.32 -0.46 1.17 -0.04 0.24 -0.01 2.46 -1.02 -0.73 0.17
H11 1.14 0.18 1.37 0.00 -0.09 -0.15 3.81 3.16 5.34 0.54
H12 2.18 0.13 -1.10 0.06 0.03 0.04 -3.80 3.36 -0.71 0.08
H13 -0.95 1.57 -1.76 -0.07 0.04 -0.02 0.47 -0.43 0.52 0.03
H14 -1.92 0.80 1.10 -0.04 -0.05 0.06 -0.07 0.62 1.98 -0.05
H15 -2.66 1.26 -0.37 0.19 -0.09 -0.02 -9.93 8.26 -5.74 1.26

Sum of the work: 10.07 eV. Energy above the relaxed shape: 9.80 eV